Computed proton affinities (isolated molecules, 298.15 K, machine-learned potential, ±3 kJ/mol)

CS(=O)(=O)CC(=O)NCCO

ion formed: atom; proton affinity (kJ/mol)
CS(=O)(=O)CC(=[OH+])NCCO: O; 901

CC(C)(C)c1cccc(OCS(C)(=O)=O)c1

CC(C)(C)c1cccc(OCS(C)(=O)=[OH+])c1: O; 813
CC(C)(C)c1cccc([OH+]CS(C)(=O)=O)c1: O; 794

ClC1CCCC(Cc2ccccc2)O1

ClC1CCCC(Cc2ccccc2)[OH+]1: O; 839

CN(C)C#CC1NC(C(=O)OCNNCN)C(C(=O)O)CS1

CN(C)C#CC1NC(C(=O)OCNNC[NH3+])C(C(=O)O)CS1: N; 1018
CN(C)C#CC1NC(C(=O)OCN[NH2+]CN)C(C(=O)O)CS1: N; 991
CN(C)C#CC1NC(C(=O)OC[NH2+]NCN)C(C(=O)O)CS1: N; 961
CN(C)C#CC1[NH2+]C(C(=O)OCNNCN)C(C(=O)O)CS1: N; 960
C[NH+](C)C#CC1NC(C(=O)OCNNCN)C(C(=O)O)CS1: N; 870

NC(=O)c1cc2cccc(C(N)=O)c2[nH]1

NC(=O)c1cccc2cc(C(N)=[OH+])[nH]c12: O; 904
NC(=O)c1cc2cccc(C(N)=[OH+])c2[nH]1: O; 889